## Computed reaction enthalpies from bond strengths (gas phase, 298.15 K, bond dissociation enthalpies in kcal/mol, ±0.5 kcal/mol)

CC1CCC2OCC2N1 + F → CF + C1CNC2COC2C1
Broken: C-C in CC1CCC2OCC2N1 82.1, F-H in F 136.3
Formed: C-F in CF 110.3, C-H in C1CNC2COC2C1 90.5
ΔH = 218.4 - 200.8 = 17.6 kcal/mol